Conformers, calculated (isolated molecules, atoms numbered as in the SMILES, hydrogens last, machine-learned potential, ±0.1 kcal/mol)

CC(=O)Oc1ccc(N)cn1

conformer: shape, relative energy (kcal/mol)
1: C1-C2-O4-C5 178°; C2-O4-C5-C6 73°; C7-C8-N9-H17 -160°, 0.00
2: C1-C2-O4-C5 175°; C2-O4-C5-C6 89°; C7-C8-N9-H17 30°, 0.10
3: C1-C2-O4-C5 15°; C2-O4-C5-C6 -128°; C7-C8-N9-H17 -160°, 2.67

C#CN1CCC(C)CC1

1: differs in other angles, 0.00
2: differs in other angles, 6.58
3: differs in other angles, 6.65

CN(c1ncn[nH]1)[C@@]1(C#N)CCC[C@@](C)(O)CO1

1: C1-N2-C3-N4 -14°; C1-N2-C8-C9 -55°; C13-C14-O16-H33 51°, 0.00
2: C1-N2-C3-N4 -162°; C1-N2-C8-C9 82°; C13-C14-O16-H33 73°; hydrogen bond O16-H···O18 2.21 Å, 2.07
3: C1-N2-C3-N4 15°; C1-N2-C8-C9 167°; C13-C14-O16-H33 79°; hydrogen bond O16-H···O18 2.22 Å, 2.92
4: C1-N2-C3-N4 5°; C1-N2-C8-C9 -44°; C13-C14-O16-H33 -163°; hydrogen bond N7-H···O18 2.12 Å, 3.49
5: C1-N2-C3-N4 59°; C1-N2-C8-C9 68°; C13-C14-O16-H33 -70°, 4.23

COC(=O)[C@@H]1CC[C@@]2(C)NCC[C@@H]2[C@H](NC(C)=O)C1

1: C1-O2-C3-O4 -1°; O2-C3-C5-C6 -86°; C13-C14-N15-C16 101°; C14-N15-C16-C17 179°, 0.00
2: C1-O2-C3-O4 1°; O2-C3-C5-C6 -154°; C13-C14-N15-C16 98°; C14-N15-C16-C17 179°, 0.17
3: C1-O2-C3-O4 0°; O2-C3-C5-C6 68°; C13-C14-N15-C16 96°; C14-N15-C16-C17 -180°, 0.65
4: C1-O2-C3-O4 0°; O2-C3-C5-C6 63°; C13-C14-N15-C16 95°; C14-N15-C16-C17 -178°, 0.67
5: C1-O2-C3-O4 0°; O2-C3-C5-C6 67°; C13-C14-N15-C16 105°; C14-N15-C16-C17 176°, 0.68

COC(=O)[C@@H]1CC[C@@]2(C)NCC[C@H]2[C@@H](NC(C)=O)C1

1: C1-O2-C3-O4 7°; O2-C3-C5-C6 -162°; C13-C14-N15-C16 -153°; C14-N15-C16-C17 -180°, 0.00
2: C1-O2-C3-O4 0°; O2-C3-C5-C6 159°; C13-C14-N15-C16 -79°; C14-N15-C16-C17 -179°, 0.18
3: C1-O2-C3-O4 -1°; O2-C3-C5-C6 -47°; C13-C14-N15-C16 -78°; C14-N15-C16-C17 -177°, 0.78
4: C1-O2-C3-O4 1°; O2-C3-C5-C6 -157°; C13-C14-N15-C16 -112°; C14-N15-C16-C17 -173°, 0.90
5: C1-O2-C3-O4 -1°; O2-C3-C5-C6 -49°; C13-C14-N15-C16 -77°; C14-N15-C16-C17 -178°, 1.10

COC(=O)[C@@H]1CC[C@@]2(C)NCC[C@H]2[C@H](NC(C)=O)C1

1: C1-O2-C3-O4 -1°; O2-C3-C5-C6 -82°; C13-C14-N15-C16 159°; C14-N15-C16-C17 177°, 0.00
2: C1-O2-C3-O4 1°; O2-C3-C5-C6 -147°; C13-C14-N15-C16 111°; C14-N15-C16-C17 -179°, 0.72
3: C1-O2-C3-O4 -1°; O2-C3-C5-C6 -98°; C13-C14-N15-C16 72°; C14-N15-C16-C17 174°; hydrogen bond N15-H···O4 1.94 Å, 0.77
4: C1-O2-C3-O4 0°; O2-C3-C5-C6 88°; C13-C14-N15-C16 158°; C14-N15-C16-C17 179°, 1.00
5: C1-O2-C3-O4 1°; O2-C3-C5-C6 -147°; C13-C14-N15-C16 156°; C14-N15-C16-C17 180°, 1.76